Conformers, calculated (isolated molecules, atoms numbered as in the SMILES, hydrogens last, ±0.4 kJ/mol)

C[Si](C)(C)[C@H]1CNC[C@H]2CCOCO[C@@H]21:

| conformer | shape | ΔE (kJ/mol) |
| --- | --- | --- |
| 1 | C1-Si2-C5-C6 158°; Si2 on C5 equatorial; C10 on C9 equatorial; O14 on C15 equatorial | 0.00 |
| 2 | C1-Si2-C5-C6 -86°; Si2 on C5 equatorial; C10 on C9 equatorial; O14 on C15 equatorial | 7.69 |

C[Si](C)(C)[C@H]1CNC[C@@H]2CCOCO[C@H]21:

| conformer | shape | ΔE (kJ/mol) |
| --- | --- | --- |
| 1 | C1-Si2-C5-C6 -91°; Si2 on C5 axial; C10 on C9 equatorial; O14 on C15 equatorial | 0.00 |
| 2 | C1-Si2-C5-C6 -170° | 16.15 |

CO[C@H]1SCC[C@H]1S[C@H]1CCCCCN1:

| conformer | shape | ΔE (kJ/mol) |
| --- | --- | --- |
| 1 | C1-O2-C3-S4 70°; C6-C7-S8-C9 74°; C7-S8-C9-C10 -179°; hydrogen bond N15-H···O2 2.28 Å | 0.00 |
| 2 | C1-O2-C3-S4 71°; C6-C7-S8-C9 -88°; C7-S8-C9-C10 159° | 3.76 |
| 3 | C1-O2-C3-S4 70°; C6-C7-S8-C9 44°; C7-S8-C9-C10 145° | 4.41 |
| 4 | C1-O2-C3-S4 72°; C6-C7-S8-C9 -106°; C7-S8-C9-C10 73° | 6.15 |
| 5 | C1-O2-C3-S4 69°; C6-C7-S8-C9 167°; C7-S8-C9-C10 70° | 6.43 |

CO[C@H]1SCC[C@@H]1S[C@H]1CCCCCN1:

| conformer | shape | ΔE (kJ/mol) |
| --- | --- | --- |
| 1 | C1-O2-C3-S4 70°; C6-C7-S8-C9 -179°; C7-S8-C9-C10 179°; hydrogen bond N15-H···O2 2.25 Å | 0.00 |
| 2 | C1-O2-C3-S4 69°; C6-C7-S8-C9 176°; C7-S8-C9-C10 -176°; hydrogen bond N15-H···O2 2.18 Å | 3.37 |
| 3 | C1-O2-C3-S4 70°; C6-C7-S8-C9 178°; C7-S8-C9-C10 -179°; hydrogen bond N15-H···O2 2.22 Å | 8.07 |
| 4 | C1-O2-C3-S4 67°; C6-C7-S8-C9 162°; C7-S8-C9-C10 165° | 16.76 |
| 5 | C1-O2-C3-S4 69°; C6-C7-S8-C9 167°; C7-S8-C9-C10 104° | 20.33 |

CO[C@H]1SCC[C@@H]1S[C@@H]1CCCCCN1:

| conformer | shape | ΔE (kJ/mol) |
| --- | --- | --- |
| 1 | C1-O2-C3-S4 69°; C6-C7-S8-C9 150°; C7-S8-C9-C10 -170°; hydrogen bond N15-H···O2 2.11 Å | 0.00 |
| 2 | C1-O2-C3-S4 69°; C6-C7-S8-C9 176°; C7-S8-C9-C10 -61° | 10.97 |
| 3 | C1-O2-C3-S4 71°; C6-C7-S8-C9 157°; C7-S8-C9-C10 71° | 14.13 |
| 4 | C1-O2-C3-S4 71°; C6-C7-S8-C9 -47°; C7-S8-C9-C10 -62° | 18.74 |
| 5 | C1-O2-C3-S4 71°; C6-C7-S8-C9 73°; C7-S8-C9-C10 -177° | 19.16 |

NS(=O)(=O)[C@H]1CC[C@H](B(O)O)C[C@@H]1F:

| conformer | shape | ΔE (kJ/mol) |
| --- | --- | --- |
| 1 | H15-N1-S2-O3 -160°; N1-S2-C5-C6 164°; C7-C8-B9-O10 12°; C8-B9-O10-H23 179°; C8-B9-O11-H24 -178°; S2 on C5 equatorial; B9 on C8 equatorial; F14 on C13 equatorial | 0.00 |
| 2 | H15-N1-S2-O3 -57°; N1-S2-C5-C6 170°; C7-C8-B9-O10 -3°; C8-B9-O10-H23 0°; C8-B9-O11-H24 -1°; S2 on C5 equatorial; B9 on C8 equatorial; F14 on C13 equatorial | 0.31 |
| 3 | H15-N1-S2-O3 173°; N1-S2-C5-C6 170°; C7-C8-B9-O10 -121°; C8-B9-O10-H23 -1°; C8-B9-O11-H24 1°; S2 on C5 equatorial; B9 on C8 equatorial; F14 on C13 equatorial | 0.40 |
| 4 | H15-N1-S2-O3 104°; N1-S2-C5-C6 164°; C7-C8-B9-O10 -2°; C8-B9-O10-H23 0°; C8-B9-O11-H24 -1°; S2 on C5 equatorial; B9 on C8 equatorial; F14 on C13 equatorial | 2.38 |
| 5 | H15-N1-S2-O3 8°; N1-S2-C5-C6 54°; C7-C8-B9-O10 -7°; C8-B9-O10-H23 -180°; C8-B9-O11-H24 178°; S2 on C5 equatorial; B9 on C8 equatorial; F14 on C13 equatorial | 11.47 |